## Conformers (calculated, gas phase, atoms numbered as in the SMILES, hydrogens last, ±0.1 kcal/mol)

### COC[N@]1C[C@H]1Br

| conformer | shape | energy above the lowest (kcal/mol) |
| --- | --- | --- |
| 1 | C1-O2-C3-N4 -179°; O2-C3-N4-C5 35° | 0.00 |
| 2 | C1-O2-C3-N4 65°; O2-C3-N4-C5 150° | 0.36 |
| 3 | C1-O2-C3-N4 -67°; O2-C3-N4-C5 -88° | 0.42 |
| 4 | C1-O2-C3-N4 -64°; O2-C3-N4-C5 171° | 1.48 |
| 5 | C1-O2-C3-N4 65°; O2-C3-N4-C5 -104° | 2.07 |

### COC[N@]1C[C@@H]1Br

| conformer | shape | energy above the lowest (kcal/mol) |
| --- | --- | --- |
| 1 | C1-O2-C3-N4 68°; O2-C3-N4-C5 162° | 0.00 |
| 2 | C1-O2-C3-N4 -68°; O2-C3-N4-C5 -91° | 0.05 |
| 3 | C1-O2-C3-N4 -69°; O2-C3-N4-C5 179° | 0.90 |
| 4 | C1-O2-C3-N4 169°; O2-C3-N4-C5 8° | 1.43 |
| 5 | C1-O2-C3-N4 -175°; O2-C3-N4-C5 159° | 1.77 |